Calculated enthalpies of isomers (gas phase, 298.15 K, machine-learned potential, ±1.3 kJ/mol):

**C10H16O4**

| isomer | enthalpy above the lowest of these (kJ/mol) |
| --- | --- |
| CC(=O)O[C@H]1CC[C@@H](OC(C)=O)CC1 | 0.2 |
| CC(=O)O[C@H]1CC[C@H](OC(C)=O)CC1 | 0.0 |

**C15H25N5O3**

| isomer | enthalpy above the lowest of these (kJ/mol) |
| --- | --- |
| CC(=O)N[C@@H]1Cc2onnc2C[C@@H]1[C@@H](O)[C@H]1CCNCCCN1 | 1.3 |
| CC(=O)N[C@@H]1Cc2onnc2C[C@@H]1[C@H](O)[C@H]1CCNCCCN1 | 3.7 |
| CC(=O)N[C@@H]1Cc2onnc2C[C@@H]1[C@H](O)[C@@H]1CCNCCCN1 | 0.0 |
| CC(=O)N[C@@H]1Cc2onnc2C[C@H]1[C@@H](O)[C@@H]1CCNCCCN1 | 6.2 |

**C12H29N3O2SSi**

| isomer | enthalpy above the lowest of these (kJ/mol) |
| --- | --- |
| C[C@@H]1[C@@H](C)[C@](CNN)([Si](C)(C)C)CC[C@H]1S(N)(=O)=O | 0.0 |
| C[C@@H]1[C@@H](C)[C@@](CNN)([Si](C)(C)C)CC[C@@H]1S(N)(=O)=O | 9.1 |
| C[C@@H]1[C@@H](C)[C@](CNN)([Si](C)(C)C)CC[C@@H]1S(N)(=O)=O | 14.2 |
| C[C@@H]1[C@@H](C)[C@@](CNN)([Si](C)(C)C)CC[C@H]1S(N)(=O)=O | 8.3 |

**C7H13O2P**

| isomer | enthalpy above the lowest of these (kJ/mol) |
| --- | --- |
| CCC(=O)C(=O)CP(C)C | 0.0 |
| CP(C)C(=C=O)CCCO | 69.2 |
| CC(=O)O/C=C(\C)P(C)C | 1.9 |
| C=CCOC(=O)CP(C)C | 21.3 |